Calculated conformers (isolated molecules, atoms numbered as in the SMILES, hydrogens last, machine-learned potential, ±0.1 kcal/mol):

**NC[C@@]12OC[C@H]1CCC[C@@H]2[N+](=O)[O-]**

conformer: shape | relative energy (kcal/mol)
1: H14-N1-C2-C3 -60°; N1-C2-C3-O4 66°; C9-C10-N11-O12 154°; C2 on C3 axial; O4 on C3 equatorial; C5 on C6 equatorial; N11 on C10 axial | 0.00
2: H14-N1-C2-C3 -46°; N1-C2-C3-O4 56°; C9-C10-N11-O12 -29°; C2 on C3 axial; O4 on C3 equatorial; C5 on C6 equatorial; N11 on C10 axial | 0.76
3: H14-N1-C2-C3 -175°; N1-C2-C3-O4 -47°; C9-C10-N11-O12 154°; C2 on C3 axial; O4 on C3 equatorial; C5 on C6 equatorial; N11 on C10 axial | 2.38
4: H14-N1-C2-C3 -178°; N1-C2-C3-O4 63°; C9-C10-N11-O12 -39° | 2.49
5: H14-N1-C2-C3 -173°; N1-C2-C3-O4 -54°; C9-C10-N11-O12 145° | 3.82

**NC[C@@]12OC[C@H]1CCC[C@H]2[N+](=O)[O-]**

1: H14-N1-C2-C3 78°; N1-C2-C3-O4 51°; C9-C10-N11-O12 36°; C2 on C3 axial; O4 on C3 equatorial; C5 on C6 equatorial; N11 on C10 equatorial | 0.00
2: H14-N1-C2-C3 -64°; N1-C2-C3-O4 57°; C9-C10-N11-O12 -156°; C2 on C3 axial; O4 on C3 equatorial; C5 on C6 equatorial; N11 on C10 equatorial | 1.50
3: H14-N1-C2-C3 -87°; N1-C2-C3-O4 -173°; C9-C10-N11-O12 50°; C2 on C3 axial; O4 on C3 equatorial; C5 on C6 equatorial; N11 on C10 equatorial; hydrogen bond N1-H···O12 2.26 Å | 2.42
4: H14-N1-C2-C3 -172°; N1-C2-C3-O4 -53°; C9-C10-N11-O12 -154° | 3.58
5: H14-N1-C2-C3 -66°; N1-C2-C3-O4 -178°; C9-C10-N11-O12 39°; C2 on C3 axial; O4 on C3 equatorial; C5 on C6 equatorial; N11 on C10 equatorial; hydrogen bond N1-H···O12 2.23 Å | 4.91

**COCCC(=C=O)OC**

1: C1-O2-C3-C4 -175°; O2-C3-C4-C5 69°; C3-C4-C5-C6 -107°; C4-C5-O8-C9 88° | 0.00
2: C1-O2-C3-C4 176°; O2-C3-C4-C5 -69°; C3-C4-C5-C6 111°; C4-C5-O8-C9 176° | 0.10
3: C1-O2-C3-C4 -179°; O2-C3-C4-C5 176°; C3-C4-C5-C6 112°; C4-C5-O8-C9 179° | 0.20
4: C1-O2-C3-C4 -177°; O2-C3-C4-C5 64°; C3-C4-C5-C6 72°; C4-C5-O8-C9 82° | 1.19

**CC(=O)OCNC(=O)[C@@H](C=O)CC(F)(F)F**

1: C1-C2-O4-C5 -179°; C2-O4-C5-N6 71°; O4-C5-N6-C7 93°; C5-N6-C7-O8 8°; N6-C7-C9-C10 65° | 0.00
2: C1-C2-O4-C5 -178°; C2-O4-C5-N6 -71°; O4-C5-N6-C7 -92°; C5-N6-C7-O8 -2°; N6-C7-C9-C10 2°; hydrogen bond N6-H···O11 1.93 Å | 1.68
3: C1-C2-O4-C5 179°; C2-O4-C5-N6 -180°; O4-C5-N6-C7 82°; C5-N6-C7-O8 9°; N6-C7-C9-C10 56°; hydrogen bond N6-H···O11 2.14 Å | 1.84
4: C1-C2-O4-C5 -178°; C2-O4-C5-N6 180°; O4-C5-N6-C7 -88°; C5-N6-C7-O8 -5°; N6-C7-C9-C10 46°; hydrogen bond N6-H···O11 2.14 Å | 2.16
5: C1-C2-O4-C5 -179°; C2-O4-C5-N6 68°; O4-C5-N6-C7 83°; C5-N6-C7-O8 9°; N6-C7-C9-C10 -37° | 3.09

**FC(F)(F)[C@H]1CC[C@H](c2cccs2)CC1**

1: F1-C2-C5-C6 178°; C7-C8-C9-C10 118°; C2 on C5 equatorial; C9 on C8 equatorial | 0.00
2: F1-C2-C5-C6 173°; C7-C8-C9-C10 117° | 6.04
3: F1-C2-C5-C6 54°; C7-C8-C9-C10 -37° | 6.45
4: F1-C2-C5-C6 174°; C7-C8-C9-C10 111° | 7.39

**Nc1ccc(C[C@@H](CC=O)[N+](=O)[O-])cc1**

1: H16-N1-C2-C3 -157°; C4-C5-C6-C7 -106°; C5-C6-C7-C8 64°; C6-C7-C8-C9 -176°; C7-C8-C9-O10 6° | 0.00
2: H16-N1-C2-C3 157°; C4-C5-C6-C7 99°; C5-C6-C7-C8 -53°; C6-C7-C8-C9 -70°; C7-C8-C9-O10 -2° | 0.13
3: H16-N1-C2-C3 -155°; C4-C5-C6-C7 -80°; C5-C6-C7-C8 -56°; C6-C7-C8-C9 -172°; C7-C8-C9-O10 14° | 0.23
4: H16-N1-C2-C3 -27°; C4-C5-C6-C7 94°; C5-C6-C7-C8 178°; C6-C7-C8-C9 -75°; C7-C8-C9-O10 -5° | 0.37
5: H16-N1-C2-C3 156°; C4-C5-C6-C7 74°; C5-C6-C7-C8 53°; C6-C7-C8-C9 63°; C7-C8-C9-O10 -1° | 1.46